Enthalpies of isomers of C8H17NO2, computed (isolated molecules, 298.15 K, ±0.5 kcal/mol)

isomer: ΔH relative to the lowest isomer listed (kcal/mol)
CC(=O)C[C@@](N)(O)C(C)(C)C: 0.0
CC(=O)CC[C@@](N)(O)C(C)C: 2.2
N[C@@](O)(CCCO)C1CCC1: 26.7
CC(C)(C)[C@@](N)(O)C[C@@H]1CO1: 30.8
CC(C)(C)C[C@@](N)(O)[C@H]1CO1: 31.7
CO[C@@](O)(CCN)C1CCC1: 36.2
C=C(C)[C@@](O)(CN(C)C)OC: 38.4
C=CC[C@@](O)(CN(C)C)OC: 40.7